Tautomeric equilibria (computed, isolated molecules, 298.15 K, ±1.4 to 3 kJ/mol)

tautomer A	tautomer B	ΔH (A to B) (kJ/mol)	ΔG (A to B) (kJ/mol)
CSC1=CN=CC(=S)C1	CSc1cncc(S)c1	-109.5	-108.9
C=C(O)Nc1cccnc1C(F)(F)F	CC(=O)Nc1cccnc1C(F)(F)F	-101.6	-104.2
CN(CN)C(O)=CCO	CN(CN)C(=O)CCO	-99.1	-100.8
CCOC1OCCC1SCc1cnc(=O)[nH]n1	CCOC1OCCC1SCc1cnc(O)nn1	14.1	18.3
CCOC1OCCC1SCc1c[nH]c(=O)nn1	CCOC1OCCC1SCc1cnc(O)nn1	-34.2	-32.0
C=CC(O)=CC(C)(C)C	C=CC(=O)CC(C)(C)C	-39.6	-37.7
C=C(O)c1ccccc1Cl	CC(=O)c1ccccc1Cl	-46.2	-46.3
CC(N)(O)C(=N)O	CC(N)(O)C(N)=O	-63.1	-63.5
C=C(O)OC1CCCC(N=C(C)O)O1	CC(=O)NC1CCCC(OC(C)=O)O1	-144.4	-152.6
C=C(O)NC1CCCC(OC(C)=O)O1	CC(=O)NC1CCCC(OC(C)=O)O1	-105.1	-110.4
CS(=O)(=O)N1CCOC(=C(N)O)C1	CS(=O)(=O)N1CCOC(C(N)=O)C1	-101.1	-103.7
CS(=O)(=O)N1CCOC(C(=N)O)C1	CS(=O)(=O)N1CCOC(C(N)=O)C1	-57.5	-58.8
OC1=CCC(O)CC1O	O=C1CCC(O)CC1O	-50.3	-49.7
OC1=CC(O)CCC1O	O=C1CCC(O)CC1O	-47.4	-46.0
O=C1CC(O)CCC1O	O=C1CCC(O)CC1O	-0.3	-0.2
OC1=C(O)CC(O)CC1	O=C1CCC(O)CC1O	-37.9	-36.5
N=C(O)C=C1N=CON1	NC(=O)Cc1ncon1	-144.2	-147.8
NC(O)=Cc1ncon1	NC(=O)Cc1ncon1	-47.5	-51.2
NC(=O)C=C1N=CON1	NC(=O)Cc1ncon1	-83.2	-85.4
N=C(O)Cc1ncon1	NC(=O)Cc1ncon1	-53.0	-53.7
[O-][N+](O)=C1CSCS1	O=[N+]([O-])C1CSCS1	-40.3	-38.8